**Bond dissociation enthalpies (calculated, isolated molecules, 298.15 K, from a machine-learned potential, ±0.02 eV)**

COCC1CCC1C1CO1

bond: radicals formed; bond dissociation enthalpy (eV)
- C-H: COCC1CCC1C1[CH]O1 + [H]; 4.509
- C-H: COCC1CCC1[C]1CO1 + [H]; 4.464
- C-H: COCC1C[CH]C1C1CO1 + [H]; 4.408
- C-H: COCC1[CH]CC1C1CO1 + [H]; 4.388
- C-H: COC[C]1CCC1C1CO1 + [H]; 4.370
- C-C: COCC1[CH]CC1 + [CH]1CO1; 4.304
- C-H: COCC1CC[C]1C1CO1 + [H]; 4.249
- C-H: [CH2]OCC1CCC1C1CO1 + [H]; 4.212
- C-H: CO[CH]C1CCC1C1CO1 + [H]; 4.123
- C-C: [CH2]OC + [CH]1CCC1C1CO1; 3.882
- C-O: C[O] + [CH2]C1CCC1C1CO1; 3.704
- C-O: [CH3] + [O]CC1CCC1C1CO1; 3.658

OCN1CCC(C(F)(F)F)C1

- C-F: OCN1CCC([C](F)F)C1 + [F]; 5.550
- O-H: [O]CN1CCC(C(F)(F)F)C1 + [H]; 4.558
- C-C: OCN1C[CH]CC1 + F[C](F)F; 4.293
- C-H: OCN1CC[C](C(F)(F)F)C1 + [H]; 4.289
- C-H: OCN1C[CH]C(C(F)(F)F)C1 + [H]; 4.288
- C-H: O[CH]N1CCC(C(F)(F)F)C1 + [H]; 4.083
- C-H: OCN1[CH]CC(C(F)(F)F)C1 + [H]; 3.936
- C-O: [OH] + [CH2]N1CCC(C(F)(F)F)C1; 3.928
- C-H: OCN1[CH]C(C(F)(F)F)CC1 + [H]; 3.912
- C-N: [CH2]O + FC(F)(F)C1CC[N]C1; 3.458

Cc1ccc(N(C)C)nn1

- C-H: Cc1[c]cc(N(C)C)nn1 + [H]; 4.779
- C-H: Cc1c[c]c(N(C)C)nn1 + [H]; 4.707
- C-C: [CH3] + CN(C)c1cc[c]nn1; 4.416
- C-N: Cc1cc[c]nn1 + C[N]C; 4.183
- C-H: [CH2]N(C)c1ccc(C)nn1 + [H]; 3.922
- C-H: [CH2]c1ccc(N(C)C)nn1 + [H]; 3.916
- C-N: C[N]c1ccc(C)nn1 + [CH3]; 3.214

C#CCC1OC1NC(C)=O

- C-H: [C]#CCC1OC1NC(C)=O + [H]; 5.790
- C-C: [C]#C + [CH2]C1OC1NC(C)=O; 5.295
- N-H: C#CCC1OC1[N]C(C)=O + [H]; 4.586
- C-N: C#CCC1[CH]O1 + CC([NH])=O; 4.477
- C-H: C#CCC1O[C]1NC(C)=O + [H]; 4.407
- C-H: C#CC[C]1OC1NC(C)=O + [H]; 4.369
- C-H: C#CCC1OC1NC([CH2])=O + [H]; 4.268
- C-N: C#CCC1OC1[NH] + C[C]=O; 4.010
- C-C: C#CCC1OC1N[C]=O + [CH3]; 3.863
- C-H: C#C[CH]C1OC1NC(C)=O + [H]; 3.802
- C-C: C#C[CH2] + CC(=O)NC1[CH]O1; 3.621